## Electron affinities of radicals (computed, gas phase, 298.15 K, from a machine-learned potential, ±1.9 kJ/mol)

radical,anion,electron affinity (kJ/mol)
CC(=S)O[CH]C=O,CC(=S)O[CH-]C=O,223.5
N#CCCC(O)C[O],N#CCCC(O)C[O-],273.1
N#CCCC([O])CO,N#CCCC([O-])CO,285.3